Computed conformers (isolated molecules, atoms numbered as in the SMILES, hydrogens last, ±0.4 kJ/mol)

CC(=O)OCOC(=O)CON=O

conformer: shape | relative energy (kJ/mol)
- 1: C1-C2-O4-C5 -178°; C2-O4-C5-O6 82°; O4-C5-O6-C7 82°; C5-O6-C7-O8 3°; O6-C7-C9-O10 -168° | 0.00
- 2: C1-C2-O4-C5 -179°; C2-O4-C5-O6 82°; O4-C5-O6-C7 82°; C5-O6-C7-O8 2°; O6-C7-C9-O10 171° | 0.08
- 3: C1-C2-O4-C5 176°; C2-O4-C5-O6 -177°; O4-C5-O6-C7 79°; C5-O6-C7-O8 4°; O6-C7-C9-O10 -170° | 4.30
- 4: C1-C2-O4-C5 177°; C2-O4-C5-O6 -174°; O4-C5-O6-C7 80°; C5-O6-C7-O8 1°; O6-C7-C9-O10 170° | 4.49
- 5: C1-C2-O4-C5 178°; C2-O4-C5-O6 -80°; O4-C5-O6-C7 176°; C5-O6-C7-O8 3°; O6-C7-C9-O10 -18° | 5.39

CC(=O)OCOC(=O)C[S@@](C)=O

- 1: C1-C2-O4-C5 -172°; C2-O4-C5-O6 70°; O4-C5-O6-C7 71°; C5-O6-C7-O8 13°; O6-C7-C9-S10 70° | 0.00
- 2: C1-C2-O4-C5 178°; C2-O4-C5-O6 -73°; O4-C5-O6-C7 126°; C5-O6-C7-O8 14°; O6-C7-C9-S10 78° | 4.07
- 3: C1-C2-O4-C5 -175°; C2-O4-C5-O6 83°; O4-C5-O6-C7 81°; C5-O6-C7-O8 5°; O6-C7-C9-S10 94° | 8.90
- 4: C1-C2-O4-C5 -178°; C2-O4-C5-O6 73°; O4-C5-O6-C7 -129°; C5-O6-C7-O8 -13°; O6-C7-C9-S10 141° | 12.21
- 5: C1-C2-O4-C5 177°; C2-O4-C5-O6 -178°; O4-C5-O6-C7 83°; C5-O6-C7-O8 -3°; O6-C7-C9-S10 -98° | 12.44

CC(=O)OCOC(=O)C[SiH3]

- 1: C1-C2-O4-C5 176°; C2-O4-C5-O6 -80°; O4-C5-O6-C7 -82°; C5-O6-C7-O8 -6°; O6-C7-C9-Si10 -90° | 0.00
- 2: C1-C2-O4-C5 -178°; C2-O4-C5-O6 72°; O4-C5-O6-C7 -126°; C5-O6-C7-O8 -16°; O6-C7-C9-Si10 -85° | 1.02
- 3: C1-C2-O4-C5 -178°; C2-O4-C5-O6 82°; O4-C5-O6-C7 82°; C5-O6-C7-O8 1°; O6-C7-C9-Si10 -88° | 1.41
- 4: C1-C2-O4-C5 -179°; C2-O4-C5-O6 -80°; O4-C5-O6-C7 179°; C5-O6-C7-O8 3°; O6-C7-C9-Si10 -85° | 5.22